Calculated positions (Å) and forces (kcal/mol/Å, ±0.2), one bond to hydrogen stretched or pressed. Atoms in the order of the SMILES, hydrogens last

molecule,bond,relaxed length (Å),length (Å),"force on H, away from its neighbour (kcal/mol/Å)",energy above the relaxed shape (kcal/mol)
Cc1ccc(/C=C\c2cccc([S@](C)=O)c2)cc1,C1–H21,1.092,1.199,-59.2,3.5

**Cc1ccc(/C=C\c2cccc([S@](C)=O)c2)cc1**

atom,x (Å),y (Å),z (Å),Fx (kcal/mol/Å),Fy (kcal/mol/Å),Fz (kcal/mol/Å)
C1,1.484,3.644,1.644,44.8,-16.8,-21.3
C2,0.488,2.519,1.626,2.6,0.0,-0.1
C3,0.231,1.764,2.769,-0.2,0.3,-0.9
C4,-0.671,0.706,2.739,0.1,0.4,0.0
C5,-1.327,0.356,1.558,0.0,-0.3,0.4
C6,-2.268,-0.779,1.542,0.2,-0.2,-0.8
C7,-2.358,-1.735,0.603,0.4,0.6,0.5
C8,-1.464,-1.917,-0.553,0.0,-0.3,-0.5
C9,-1.987,-2.298,-1.794,-0.5,0.3,0.8
C10,-1.160,-2.469,-2.897,0.0,-0.1,-0.6
C11,0.213,-2.272,-2.784,0.5,0.4,0.9
C12,0.731,-1.914,-1.547,-0.9,-0.1,-0.2
S13,2.503,-1.711,-1.390,0.3,0.0,0.3
C14,2.472,0.081,-1.223,-0.1,0.0,0.0
O15,3.096,-1.999,-2.716,0.0,0.0,-0.2
C16,-0.083,-1.755,-0.434,0.1,-0.1,-0.8
C17,-1.087,1.128,0.417,-0.4,-0.2,0.1
C18,-0.197,2.191,0.454,0.2,0.6,-0.8
H19,1.682,3.978,2.660,2.0,-0.7,-0.6
H20,1.127,4.496,1.067,2.0,-0.8,-1.1
H21,2.527,3.296,1.165,-51.3,17.7,23.7
H22,0.736,2.009,3.693,0.4,0.1,0.4
H23,-0.860,0.137,3.640,0.0,-0.2,0.2
H24,-2.959,-0.830,2.375,-0.3,-0.1,0.3
H25,-3.156,-2.461,0.700,-0.4,-0.3,0.0
H26,-3.054,-2.453,-1.890,0.3,0.0,-0.1
H27,-1.585,-2.759,-3.848,0.0,0.0,0.1
H28,0.888,-2.401,-3.618,0.1,-0.2,-0.3
H29,1.902,0.357,-0.337,0.0,0.0,0.0
H30,3.507,0.403,-1.129,0.0,0.0,0.0
H31,2.020,0.495,-2.122,0.0,0.0,0.0
H32,0.347,-1.506,0.528,0.2,0.1,0.4
H33,-1.607,0.892,-0.501,-0.1,0.1,-0.3
H34,-0.033,2.780,-0.440,0.0,-0.3,0.3